## Conformers of NN[C@@]1(C(N)=O)CCCS1, calculated (isolated molecules, atoms numbered as in the SMILES, hydrogens last, machine-learned potential, ±0.004 eV)

| conformer | shape | energy above the lowest (eV) |
| --- | --- | --- |
| 1 | H11-N1-N2-C3 151°; N1-N2-C3-C4 60°; N2-C3-C4-N5 -154°; C3-C4-N5-H14 177° | 0.000 |
| 2 | H11-N1-N2-C3 82°; N1-N2-C3-C4 -72°; N2-C3-C4-N5 -33°; C3-C4-N5-H14 -4° | 0.024 |
| 3 | H11-N1-N2-C3 -84°; N1-N2-C3-C4 -70°; N2-C3-C4-N5 -37°; C3-C4-N5-H14 15° | 0.063 |
| 4 | H11-N1-N2-C3 86°; N1-N2-C3-C4 178°; N2-C3-C4-N5 19°; C3-C4-N5-H14 172° | 0.080 |
| 5 | H11-N1-N2-C3 81°; N1-N2-C3-C4 -178°; N2-C3-C4-N5 8°; C3-C4-N5-H14 14° | 0.098 |